## Calculated electron affinities of radicals (gas phase, 298.15 K, ±2 kJ/mol)

| radical | anion | electron affinity (kJ/mol) |
| --- | --- | --- |
| CC(=O)NC1C[C](N)C(=O)O1 | CC(=O)NC1C[C-](N)C(=O)O1 | 144.6 |
| [CH2]C(=O)NC1CC(NC(C)=O)OC1=O | [CH2-]C(=O)NC1CC(NC(C)=O)OC1=O | 194.2 |
| CC(=O)N[C]1CC(NC(C)=O)OC1=O | CC(=O)N[C-]1CC(NC(C)=O)OC1=O | 195.6 |
| [CH2]C(=O)NC1CC(N)C(=O)O1 | [CH2-]C(=O)NC1CC(N)C(=O)O1 | 212.7 |
| [CH2]C(=O)NC1CC(NC(C)=O)C(=O)O1 | [CH2-]C(=O)NC1CC(NC(C)=O)C(=O)O1 | 243.9 |
| CC(=O)[N]C1CC(NC(C)=O)OC1=O | CC(=O)[N-]C1CC(NC(C)=O)OC1=O | 327.3 |
| CC(=O)[N]C1CC(N)C(=O)O1 | CC(=O)[N-]C1CC(N)C(=O)O1 | 340.7 |
| CC(=O)[N]C1CC(NC(C)=O)C(=O)O1 | CC(=O)[N-]C1CC(NC(C)=O)C(=O)O1 | 357.6 |